# Geometry (calculated, gas phase, Å, at the energy minimum)

27
C8H14N2O3
C 0.6302 -0.4962 0.6597
H 4.0011 -0.2578 2.8661
H -2.6512 1.7218 -2.6791
C -1.4225 0.4133 -0.2750
H -0.4532 0.3312 -2.1640
C -2.9224 1.0123 -1.8987
H -1.0674 -2.2674 -0.7004
H -0.3329 1.3286 1.3631
C -0.4108 -1.6091 -1.2782
H -4.0024 0.9980 -1.7666
C -1.1182 -0.3060 -1.5706
H 0.4285 1.4875 -0.2313
N -2.4216 -0.3142 -2.2306
H 0.1040 -1.0581 1.4342
C 3.2435 0.5003 3.0440
H -1.9699 -0.2802 0.3838
C -0.1495 0.8234 0.4149
H 1.5357 -0.9715 -1.0856
C 2.0019 -0.1418 1.1794
O 1.9862 0.0794 2.4990
O 2.9805 -0.0195 0.4876
H -0.1324 -2.1378 -2.1876
H 3.5582 1.4346 2.5866
N 0.8026 -1.3561 -0.5027
H -3.0060 -1.0073 -1.7752
H 3.0704 0.6305 4.1055
O -2.2825 1.4621 -0.6783

Structure: COC(=O)[C@H]1C[C@H]2OCN[C@@H]2CN1